## Reaction thermochemistry (calculated, gas phase, 298.15 K, machine-learned potential, ±0.6 kcal/mol)

{"reaction": "CCP(C)C1CC1 + hydrogen ([H][H]) = CCCP(C)CC", "type": "opening of the three-membered ring with hydrogen", "reaction_enthalpy_kcal_per_mol": -34.6}
{"reaction": "CCP(C)C1CC1 + chlorine (ClCl) = CCP(C)C1(Cl)CC1 + hydrogen chloride (Cl)", "type": "chlorination of a saturated carbon", "reaction_enthalpy_kcal_per_mol": -30.4}
{"reaction": "CCP(C)C1CC1 + chlorine (ClCl) = CCP(CCl)C1CC1 + hydrogen chloride (Cl)", "type": "chlorination of a saturated carbon", "reaction_enthalpy_kcal_per_mol": -27.5}
{"reaction": "CCP(C)C1CC1 + methane (C) = ethane (CC) + dimethylphosphinocyclopropane (CP(C)C1CC1)", "type": "exchange of groups with methane", "reaction_enthalpy_kcal_per_mol": 1.6}
{"reaction": "CCP(C)C1CC1 + hydrogen ([H][H]) = CCP(C)C(C)C", "type": "opening of the three-membered ring with hydrogen", "reaction_enthalpy_kcal_per_mol": -35.1}
{"reaction": "CCSc1cccnc1 + nitric acid (O[N+](=O)[O-]) = CCSc1cnccc1[N+](=O)[O-] + water (O)", "type": "nitration of the aromatic ring with nitric acid", "reaction_enthalpy_kcal_per_mol": -24.4}
{"reaction": "CCSc1cccnc1 + nitric acid (O[N+](=O)[O-]) = CCSc1ccc([N+](=O)[O-])nc1 + water (O)", "type": "nitration of the aromatic ring with nitric acid", "reaction_enthalpy_kcal_per_mol": -29.0}
{"reaction": "CCSc1cccnc1 + hydrogen peroxide (OO) = CCS(=O)c1cccnc1 + water (O)", "type": "oxidation of the sulfur atom with hydrogen peroxide", "reaction_enthalpy_kcal_per_mol": -50.8}
{"reaction": "CCSc1cccnc1 + chlorine (ClCl) = CCSc1cnccc1Cl + hydrogen chloride (Cl)", "type": "chlorination of the aromatic ring", "reaction_enthalpy_kcal_per_mol": -28.8}
{"reaction": "CCSc1cccnc1 + chlorine (ClCl) = ClCCSc1cccnc1 + hydrogen chloride (Cl)", "type": "chlorination of a saturated carbon", "reaction_enthalpy_kcal_per_mol": -28.3}
{"reaction": "CCSc1cccnc1 + chlorine (ClCl) = CC(Cl)Sc1cccnc1 + hydrogen chloride (Cl)", "type": "chlorination of a saturated carbon", "reaction_enthalpy_kcal_per_mol": -29.5}
{"reaction": "CCSc1cccnc1 + methane (C) = ethane (CC) + 3-methylthiopyridine (CSc1cccnc1)", "type": "exchange of groups with methane", "reaction_enthalpy_kcal_per_mol": 3.4}
{"reaction": "CCSc1cccnc1 + chlorine (ClCl) = CCSc1ccc(Cl)nc1 + hydrogen chloride (Cl)", "type": "chlorination of the aromatic ring", "reaction_enthalpy_kcal_per_mol": -30.6}
{"reaction": "CCSc1nc(C)co1 + methane (C) = ethane (CC) + CSc1nc(C)co1", "type": "exchange of groups with methane", "reaction_enthalpy_kcal_per_mol": 3.7}
{"reaction": "CCSc1nc(C)co1 + nitric acid (O[N+](=O)[O-]) = CCSc1nc(C)c([N+](=O)[O-])o1 + water (O)", "type": "nitration of the aromatic ring with nitric acid", "reaction_enthalpy_kcal_per_mol": -24.5}
{"reaction": "CCSc1nc(C)co1 + chlorine (ClCl) = CCSc1nc(CCl)co1 + hydrogen chloride (Cl)", "type": "chlorination of a saturated carbon", "reaction_enthalpy_kcal_per_mol": -25.8}
{"reaction": "CCSc1nc(C)co1 + hydrogen peroxide (OO) = CCS(=O)c1nc(C)co1 + water (O)", "type": "oxidation of the sulfur atom with hydrogen peroxide", "reaction_enthalpy_kcal_per_mol": -43.8}
{"reaction": "CCSc1nc(C)co1 + chlorine (ClCl) = Cc1coc(SC(C)Cl)n1 + hydrogen chloride (Cl)", "type": "chlorination of a saturated carbon", "reaction_enthalpy_kcal_per_mol": -27.2}
{"reaction": "CCSc1nnc(O)s1 + chlorine (ClCl) = CC(Cl)Sc1nnc(O)s1 + hydrogen chloride (Cl)", "type": "chlorination of a saturated carbon", "reaction_enthalpy_kcal_per_mol": -27.0}
{"reaction": "CCSc1nnc(O)s1 + chlorine (ClCl) = Oc1nnc(SCCCl)s1 + hydrogen chloride (Cl)", "type": "chlorination of a saturated carbon", "reaction_enthalpy_kcal_per_mol": -28.0}
{"reaction": "CCSc1nnc(O)s1 + hydrogen peroxide (OO) = CCS(=O)c1nnc(O)s1 + water (O)", "type": "oxidation of the sulfur atom with hydrogen peroxide", "reaction_enthalpy_kcal_per_mol": -47.2}
{"reaction": "CCSc1nnc(O)s1 + methane (C) = ethane (CC) + CSc1nnc(O)s1", "type": "exchange of groups with methane", "reaction_enthalpy_kcal_per_mol": 3.6}
{"reaction": "CC[Si](C)(C)C1CS1 + chlorine (ClCl) = C[Si](C)(CCCl)C1CS1 + hydrogen chloride (Cl)", "type": "chlorination of a saturated carbon", "reaction_enthalpy_kcal_per_mol": -29.5}
{"reaction": "CC[Si](C)(C)C1CS1 + hydrogen peroxide (OO) = CC[Si](C)(C)C1CS1=O + water (O)", "type": "oxidation of the sulfur atom with hydrogen peroxide", "reaction_enthalpy_kcal_per_mol": -52.1}
{"reaction": "CC[Si](C)(C)C1CS1 + methane (C) = ethane (CC) + C[Si](C)(C)C1CS1", "type": "exchange of groups with methane", "reaction_enthalpy_kcal_per_mol": -0.2}
{"reaction": "CC[Si](C)(C)C1CS1 + chlorine (ClCl) = CC[Si](C)(C)C1SC1Cl + hydrogen chloride (Cl)", "type": "chlorination of a saturated carbon", "reaction_enthalpy_kcal_per_mol": -27.9}
{"reaction": "CCc1c[nH]c(C)c1 + chlorine (ClCl) = CCc1cc(C)[nH]c1Cl + hydrogen chloride (Cl)", "type": "chlorination of the aromatic ring", "reaction_enthalpy_kcal_per_mol": -28.3}
{"reaction": "CCc1c[nH]c(C)c1 + nitric acid (O[N+](=O)[O-]) = CCc1c[nH]c(C)c1[N+](=O)[O-] + water (O)", "type": "nitration of the aromatic ring with nitric acid", "reaction_enthalpy_kcal_per_mol": -33.1}
{"reaction": "CCc1c[nH]c(C)c1 + nitric acid (O[N+](=O)[O-]) = CCc1cc(C)[nH]c1[N+](=O)[O-] + water (O)", "type": "nitration of the aromatic ring with nitric acid", "reaction_enthalpy_kcal_per_mol": -34.0}
{"reaction": "CCc1c[nH]c(C)c1 + methane (C) = ethane (CC) + Cc1c[nH]c(C)c1", "type": "exchange of groups with methane", "reaction_enthalpy_kcal_per_mol": 2.5}
{"reaction": "CCc1c[nH]c(C)c1 + chlorine (ClCl) = Cc1cc(C(C)Cl)c[nH]1 + hydrogen chloride (Cl)", "type": "chlorination of a saturated carbon", "reaction_enthalpy_kcal_per_mol": -31.5}
{"reaction": "CCc1c[nH]c(C)c1 + chlorine (ClCl) = Cc1cc(CCCl)c[nH]1 + hydrogen chloride (Cl)", "type": "chlorination of a saturated carbon", "reaction_enthalpy_kcal_per_mol": -29.7}
{"reaction": "CCc1c[nH]c(C)c1 + chlorine (ClCl) = CCc1c[nH]c(C)c1Cl + hydrogen chloride (Cl)", "type": "chlorination of the aromatic ring", "reaction_enthalpy_kcal_per_mol": -29.4}
{"reaction": "CCc1cc(O)ncn1 + chlorine (ClCl) = CCc1cc(O)nc(Cl)n1 + hydrogen chloride (Cl)", "type": "chlorination of the aromatic ring", "reaction_enthalpy_kcal_per_mol": -30.2}
{"reaction": "CCc1cc(O)ncn1 + chlorine (ClCl) = CCc1ncnc(O)c1Cl + hydrogen chloride (Cl)", "type": "chlorination of the aromatic ring", "reaction_enthalpy_kcal_per_mol": -26.2}
{"reaction": "CCc1cc(O)ncn1 + nitric acid (O[N+](=O)[O-]) = CCc1ncnc(O)c1[N+](=O)[O-] + water (O)", "type": "nitration of the aromatic ring with nitric acid", "reaction_enthalpy_kcal_per_mol": -23.1}
{"reaction": "CCc1cc(O)ncn1 + chlorine (ClCl) = Oc1cc(CCCl)ncn1 + hydrogen chloride (Cl)", "type": "chlorination of a saturated carbon", "reaction_enthalpy_kcal_per_mol": -28.7}
{"reaction": "CCc1cc(O)ncn1 + chlorine (ClCl) = CC(Cl)c1cc(O)ncn1 + hydrogen chloride (Cl)", "type": "chlorination of a saturated carbon", "reaction_enthalpy_kcal_per_mol": -29.3}
{"reaction": "CCc1cc(O)ncn1 + nitric acid (O[N+](=O)[O-]) = CCc1cc(O)nc([N+](=O)[O-])n1 + water (O)", "type": "nitration of the aromatic ring with nitric acid", "reaction_enthalpy_kcal_per_mol": -25.5}
{"reaction": "CCc1cc2c(s1)CC2 + methane (C) = ethane (CC) + Cc1cc2c(s1)CC2", "type": "exchange of groups with methane", "reaction_enthalpy_kcal_per_mol": 2.7}
{"reaction": "CCc1cc2c(s1)CC2 + chlorine (ClCl) = CCc1cc2c(s1)CC2Cl + hydrogen chloride (Cl)", "type": "chlorination of a saturated carbon", "reaction_enthalpy_kcal_per_mol": -30.4}
{"reaction": "CCc1cc2c(s1)CC2 + chlorine (ClCl) = CCc1sc2c(c1Cl)CC2 + hydrogen chloride (Cl)", "type": "chlorination of the aromatic ring", "reaction_enthalpy_kcal_per_mol": -28.9}
{"reaction": "CCc1cc2c(s1)CC2 + chlorine (ClCl) = ClCCc1cc2c(s1)CC2 + hydrogen chloride (Cl)", "type": "chlorination of a saturated carbon", "reaction_enthalpy_kcal_per_mol": -28.8}
{"reaction": "CCc1cc2c(s1)CC2 + nitric acid (O[N+](=O)[O-]) = CCc1sc2c(c1[N+](=O)[O-])CC2 + water (O)", "type": "nitration of the aromatic ring with nitric acid", "reaction_enthalpy_kcal_per_mol": -30.0}